Computed effects of one substituent (gas phase, 298.15 K, machine-learned potential, ±0.5 kcal/mol):

Bond dissociation enthalpy

substituent,molecule,product,bond dissociation enthalpy (kcal/mol)
methylthio,CSC(O)CC(=O)CCN,CSC(O)[CH]C(=O)CCN + [H],91.8
benzyl,NCCC(=O)CC(O)Cc1ccccc1,NCCC(=O)[CH]C(O)Cc1ccccc1 + [H],93.3
cyclobutyl,NCCC(=O)CC(O)C1CCC1,NCCC(=O)[CH]C(O)C1CCC1 + [H],94.0
H,NCCC(=O)CCO,NCCC(=O)[CH]CO + [H],94.0
4-cyanophenyl,N#Cc1ccc(C(O)CC(=O)CCN)cc1,N#Cc1ccc(C(O)[CH]C(=O)CCN)cc1 + [H],94.9
trifluoromethoxy,NCCC(=O)CC(O)OC(F)(F)F,NCCC(=O)[CH]C(O)OC(F)(F)F + [H],97.0

Proton affinity

substituent,molecule,product,proton affinity (kcal/mol)
fluoro,CCc1ccnc(F)c1,CCc1cc[nH+]c(F)c1,216.9
trifluoromethyl,CCc1ccnc(C(F)(F)F)c1,CCc1cc[nH+]c(C(F)(F)F)c1,217.2
formyl,CCc1ccnc(C=O)c1,CCc1cc[nH+]c(C=O)c1,222.7
hydroxy,CCc1ccnc(O)c1,CCc1cc[nH+]c(O)c1,223.0
methylthio,CCc1ccnc(SC)c1,CCc1cc[nH+]c(SC)c1,228.2
acetoxy,CCc1ccnc(OC(C)=O)c1,CCc1cc[nH+]c(OC(C)=O)c1,229.1
vinyl,C=Cc1cc(CC)ccn1,C=Cc1cc(CC)cc[nH+]1,229.6
dimethylamino,CCc1ccnc(N(C)C)c1,CCc1cc[nH+]c(N(C)C)c1,236.6